# Calculated electron affinities of radicals (isolated molecules, 298.15 K, ±2 kJ/mol)

radical	anion	electron affinity (kJ/mol)
C=CC[N]C(=O)CC(N)=O	C=CC[N-]C(=O)CC(N)=O	323
C=CCNC(=O)[CH]C(N)=O	C=CCNC(=O)[CH-]C(N)=O	248
C=CCNC(=O)CC([NH])=O	C=CCNC(=O)CC([NH-])=O	340